Electron affinities of radicals, calculated (gas phase, 298.15 K, ±0.02 eV):

radical	anion	electron affinity (eV)
c1occ2c1CC[N]C2	c1occ2c1CC[N-]C2	1.035
c1occ2c1COC[N]2	c1occ2c1COC[N-]2	1.326
c1onc2c1CCC[N]2	c1onc2c1CCC[N-]2	1.739